**Computed geometry (gas phase, Å, at the energy minimum)**

**CO[C@]1(O[C@H]2CCC[C@H](C(F)F)C2)CSc2nscc21, C13H17F2NO2S2**

Rotational constants (GHz): 0.410, 0.219, 0.182

37
CO[C@]1(O[C@H]2CCC[C@H](C(F)F)C2)CSc2nscc21
C 1.2889 2.8224 1.3592
O 0.9856 1.5175 1.8297
C -0.3564 1.1448 1.6807
O -0.7769 1.1918 0.3342
C -0.4457 0.1015 -0.5256
C -1.2477 0.3035 -1.7963
C -0.9796 -0.8292 -2.7821
C 0.5093 -0.9486 -3.0993
C 1.3667 -1.0847 -1.8387
C 1.2159 -2.4534 -1.2157
F 1.6249 -3.4104 -2.0912
F 2.0249 -2.5593 -0.1191
C 1.0457 0.0261 -0.8333
C -1.3256 2.0821 2.4313
S -2.7837 1.1112 2.9409
C -1.8129 -0.3456 2.9562
N -2.1050 -1.5111 3.4798
S -0.8124 -2.5121 3.2155
C 0.1466 -1.3639 2.3923
C -0.5562 -0.1979 2.3161
H 0.9582 2.9580 0.3302
H 2.3684 2.9201 1.4131
H 0.8306 3.5868 1.9901
H -0.7764 -0.8262 -0.0468
H -2.3064 0.3645 -1.5457
H -0.9584 1.2607 -2.2390
H -1.3536 -1.7688 -2.3662
H -1.5374 -0.6609 -3.7032
H 0.6957 -1.7874 -3.7694
H 0.8306 -0.0450 -3.6226
H 2.4225 -1.0167 -2.1115
H 0.2068 -2.7111 -0.8970
H 1.6237 -0.1063 0.0786
H 1.3464 0.9832 -1.2672
H -0.8330 2.4685 3.3217
H -1.6509 2.8969 1.7905
H 1.1268 -1.6007 2.0100

**CO[C@]1(O[C@H]2CCC[C@@H](C(F)F)C2)CSc2nscc21, C13H17F2NO2S2**

Rotational constants (GHz): 0.499, 0.162, 0.142

37
CO[C@]1(O[C@H]2CCC[C@@H](C(F)F)C2)CSc2nscc21
C -1.9981 -0.3377 2.6931
O -0.7919 0.3945 2.5204
C 0.2984 -0.3813 2.1136
O 0.0739 -0.9749 0.8562
C 0.0372 -0.0824 -0.2614
C 1.3032 -0.2332 -1.0866
C 1.2395 0.6471 -2.3298
C 0.0051 0.3320 -3.1672
C -1.2668 0.4659 -2.3325
C -2.4794 0.1083 -3.1509
F -2.5887 0.9356 -4.2257
F -3.6165 0.2691 -2.4195
C -1.1971 -0.4106 -1.0826
C 0.6190 -1.5549 3.0582
S 2.4061 -1.9062 2.9372
C 2.7060 -0.2402 2.4914
N 3.8491 0.4002 2.4576
S 3.5330 1.9580 1.9927
C 1.8420 1.7647 1.8416
C 1.5318 0.4721 2.1384
H -2.7884 0.3973 2.8056
H -2.2033 -0.9675 1.8284
H -1.9552 -0.9566 3.5912
H -0.0517 0.9462 0.1017
H 1.3960 -1.2844 -1.3726
H 2.1733 0.0143 -0.4779
H 1.2106 1.6988 -2.0284
H 2.1413 0.5173 -2.9276
H -0.0486 0.9887 -4.0347
H 0.0774 -0.6946 -3.5417
H -1.3941 1.5117 -2.0342
H -2.4649 -0.9181 -3.5212
H -1.1472 -1.4654 -1.3714
H -2.0908 -0.2760 -0.4746
H 0.0632 -2.4450 2.7764
H 0.3867 -1.2668 4.0819
H 1.1902 2.5740 1.5546

**CO[C@]1(O[C@@H]2CCC[C@H](C(F)F)C2)CSc2nscc21, C13H17F2NO2S2**

Rotational constants (GHz): 0.591, 0.132, 0.126

37
CO[C@]1(O[C@@H]2CCC[C@H](C(F)F)C2)CSc2nscc21
C -0.8759 -1.2358 -3.0524
O -0.4109 -0.9363 -1.7460
C 0.7183 -0.0892 -1.6761
O 1.0621 0.0059 -0.3334
C 0.0296 0.4801 0.5424
C 0.6198 1.5605 1.4289
C -0.4086 2.0431 2.4464
C -0.9470 0.8874 3.2821
C -1.5330 -0.2014 2.3859
C -2.0230 -1.3620 3.2109
F -2.9756 -0.9523 4.0935
F -2.6063 -2.3016 2.4187
C -0.5025 -0.6811 1.3651
C 0.4270 1.3131 -2.3037
S 1.1971 1.4435 -3.9556
C 2.2174 0.0603 -3.6250
N 3.2112 -0.3958 -4.3497
S 3.8158 -1.7277 -3.5756
C 2.7301 -1.6885 -2.2613
C 1.8934 -0.6254 -2.4316
H -1.1795 -0.3375 -3.5925
H -0.1148 -1.7582 -3.6347
H -1.7374 -1.8830 -2.9216
H -0.7890 0.8988 -0.0509
H 0.9765 2.3874 0.8133
H 1.4893 1.1415 1.9420
H -1.2404 2.5229 1.9222
H 0.0330 2.8010 3.0934
H -1.7022 1.2411 3.9827
H -0.1307 0.4597 3.8737
H -2.4087 0.1950 1.8616
H -1.2313 -1.8517 3.7805
H -0.9274 -1.4292 0.6998
H 0.3459 -1.1370 1.8861
H 0.8654 2.0718 -1.6598
H -0.6420 1.4896 -2.3986
H 2.7542 -2.4094 -1.4607

**CC(=O)O/C=C(/C)C1CC1, C8H12O2**

Rotational constants (GHz): 2.311, 0.782, 0.612

22
CC(=O)O/C=C(/C)C1CC1
C 2.6355 1.2675 2.1010
C 1.3637 0.4875 2.2306
O 0.8395 0.1615 3.2604
O 0.8745 0.1873 0.9992
C -0.2852 -0.5680 0.9538
C -0.8554 -0.8879 -0.2077
C -2.0755 -1.7612 -0.2064
C -0.3482 -0.4619 -1.5376
C 0.1392 0.9317 -1.7967
C -1.1814 0.4904 -2.3612
H 3.3734 0.6708 1.5687
H 3.0025 1.5241 3.0879
H 2.4571 2.1682 1.5176
H -0.6626 -0.8717 1.9177
H -2.9120 -1.2536 -0.6879
H -2.3710 -2.0381 0.8038
H -1.8886 -2.6761 -0.7715
H 0.1358 -1.2490 -2.1039
H 0.1213 1.6229 -0.9696
H 0.9673 1.0553 -2.4777
H -1.2566 0.3150 -3.4232
H -2.0732 0.8855 -1.8972

**CN(C)[C@H](c1ccccc1)[C@H]1CO1, C11H15NO**

Rotational constants (GHz): 1.246, 0.591, 0.474

28
CN(C)[C@H](c1ccccc1)[C@H]1CO1
C -2.0360 2.1720 -0.1343
N -1.4289 0.8919 -0.4736
C -1.3382 0.7775 -1.9215
C -0.1106 0.7429 0.1334
C 0.4625 -0.6315 -0.1312
C 1.7875 -0.7827 -0.5306
C 2.3324 -2.0502 -0.7141
C 1.5529 -3.1800 -0.4970
C 0.2265 -3.0362 -0.1002
C -0.3160 -1.7698 0.0811
C -0.1824 0.9303 1.6299
C 1.0023 1.3236 2.3831
O -0.0516 2.2608 2.1376
H -1.4250 3.0226 -0.4706
H -2.1768 2.2621 0.9387
H -3.0092 2.2334 -0.6178
H -0.7187 1.5768 -2.3575
H -2.3369 0.8484 -2.3483
H -0.9090 -0.1817 -2.2003
H 0.5920 1.5028 -0.2528
H 2.3944 0.0963 -0.7080
H 3.3610 -2.1537 -1.0303
H 1.9737 -4.1652 -0.6393
H -0.3861 -3.9117 0.0645
H -1.3514 -1.6507 0.3698
H -0.9403 0.3341 2.1286
H 1.9219 1.5235 1.8462
H 1.1101 1.0146 3.4141

**CS(=O)(=O)c1ccnnc1, C5H6N2O2S**

Rotational constants (GHz): 2.655, 0.831, 0.739

16
CS(=O)(=O)c1ccnnc1
C 1.3133 1.4962 1.2406
S -0.1147 0.4956 1.5132
O -1.2470 1.3617 1.6403
O 0.2022 -0.4684 2.5213
C -0.2923 -0.3769 -0.0182
C -1.1058 0.1057 -1.0172
C -1.1738 -0.6655 -2.1763
N -0.5066 -1.8046 -2.3469
N 0.2671 -2.2711 -1.3674
C 0.3714 -1.5834 -0.2328
H 1.4548 2.0600 2.1603
H 2.1690 0.8540 1.0528
H 1.1253 2.1673 0.4074
H -1.6690 1.0198 -0.8973
H -1.7889 -0.3679 -3.0134
H 0.9949 -2.0226 0.5335